Enthalpies of isomers (calculated, gas phase, 298.15 K)

**C16H20 (±0.3 kcal/mol)**

| isomer | ΔH relative to the lowest isomer listed (kcal/mol) |
| --- | --- |
| CC(C)/C=C/C=C\C=C/Cc1ccccc1 | 2.6 |
| CC(C)/C=C/C=C/C=C\Cc1ccccc1 | 1.3 |
| CC(C)/C=C/C=C/C=C/Cc1ccccc1 | 0.0 |
| CC(C)/C=C/C=C\C=C\Cc1ccccc1 | 1.1 |

**C8H13NO4 (±0.6 kcal/mol)**

| isomer | ΔH relative to the lowest isomer listed (kcal/mol) |
| --- | --- |
| CC(=O)CCC(=O)OCNC(C)=O | 0.0 |
| COC(=O)[C@@H]1CCCC[C@H]1[N+](=O)[O-] | 67.6 |

**C15H25NO2 (±0.8 kcal/mol)**

| isomer | ΔH relative to the lowest isomer listed (kcal/mol) |
| --- | --- |
| O=C([C@@H]1CC[C@H]2CCO[C@@H]2CC1)[C@H]1CCCCN1 | 3.6 |
| CCOC1(Oc2ccc(C(C)C)[nH]2)CCCCC1 | 0.0 |